Deprotonation enthalpies (computed, gas phase, 298.15 K, ±1.9 kJ/mol)

**C=Cc1c[nH]cn1**

| ion formed | atom | deprotonation enthalpy (kJ/mol) |
| --- | --- | --- |
| C=Cc1c[n-]cn1 | N | 1441.9 |

**C=Cc1nc(C)c[nH]1**

| ion formed | atom | deprotonation enthalpy (kJ/mol) |
| --- | --- | --- |
| C=Cc1nc(C)c[n-]1 | N | 1449.1 |